Conformers, calculated (isolated molecules, atoms numbered as in the SMILES, hydrogens last, ±0.4 kJ/mol)

**O=C(/C=C\[C@@H](O)C1CC1)C1CCC1**

| conformer | shape | ΔE (kJ/mol) |
| --- | --- | --- |
| 1 | O1-C2-C3-C4 -19°; C3-C4-C5-O6 70°; C4-C5-O6-H17 -71°; C4-C5-C7-C8 -86°; O1-C2-C10-C11 -103°; hydrogen bond O6-H···O1 1.94 Å | 0.00 |
| 2 | O1-C2-C3-C4 -5°; C3-C4-C5-O6 -42°; C4-C5-O6-H17 63°; C4-C5-C7-C8 156°; O1-C2-C10-C11 106°; hydrogen bond O6-H···O1 1.81 Å | 3.96 |
| 3 | O1-C2-C3-C4 -6°; C3-C4-C5-O6 -42°; C4-C5-O6-H17 62°; C4-C5-C7-C8 152°; O1-C2-C10-C11 -107°; hydrogen bond O6-H···O1 1.81 Å | 4.19 |
| 4 | O1-C2-C3-C4 -9°; C3-C4-C5-O6 -27°; C4-C5-O6-H17 46°; C4-C5-C7-C8 -91°; O1-C2-C10-C11 4°; hydrogen bond O6-H···O1 1.73 Å | 4.26 |
| 5 | O1-C2-C3-C4 -5°; C3-C4-C5-O6 -43°; C4-C5-O6-H17 63°; C4-C5-C7-C8 155°; O1-C2-C10-C11 1°; hydrogen bond O6-H···O1 1.81 Å | 5.12 |

**O=C(/C=C/[C@@H](O)C1CC1)CCO**

| conformer | shape | ΔE (kJ/mol) |
| --- | --- | --- |
| 1 | O1-C2-C3-C4 179°; C3-C4-C5-O6 -5°; C4-C5-O6-H16 168°; C4-C5-C7-C8 87°; O1-C2-C10-C11 -4°; hydrogen bond O12-H···O1 2.13 Å | 0.00 |
| 2 | O1-C2-C3-C4 179°; C3-C4-C5-O6 129°; C4-C5-O6-H16 164°; C4-C5-C7-C8 89°; O1-C2-C10-C11 4°; hydrogen bond O12-H···O1 2.16 Å | 2.29 |
| 3 | O1-C2-C3-C4 -3°; C3-C4-C5-O6 -1°; C4-C5-O6-H16 -166°; C4-C5-C7-C8 -80°; O1-C2-C10-C11 5°; hydrogen bond O12-H···O1 2.13 Å | 5.02 |
| 4 | O1-C2-C3-C4 -177°; C3-C4-C5-O6 -132°; C4-C5-O6-H16 67°; C4-C5-C7-C8 157°; O1-C2-C10-C11 -4°; hydrogen bond O12-H···O1 2.15 Å | 5.61 |
| 5 | O1-C2-C3-C4 1°; C3-C4-C5-O6 -3°; C4-C5-O6-H16 167°; C4-C5-C7-C8 156°; O1-C2-C10-C11 -1° | 12.81 |

**O=C(/C=C\[C@@H](O)C1CC1)CCO**

| conformer | shape | ΔE (kJ/mol) |
| --- | --- | --- |
| 1 | O1-C2-C3-C4 17°; C3-C4-C5-O6 139°; C4-C5-O6-H16 166°; C4-C5-C7-C8 162°; O1-C2-C10-C11 3°; hydrogen bond O12-H···O1 2.16 Å | 0.00 |
| 2 | O1-C2-C3-C4 14°; C3-C4-C5-O6 153°; C4-C5-O6-H16 -166°; C4-C5-C7-C8 -147°; O1-C2-C10-C11 4°; hydrogen bond O12-H···O1 2.15 Å | 3.58 |
| 3 | O1-C2-C3-C4 -22°; C3-C4-C5-O6 73°; C4-C5-O6-H16 -70°; C4-C5-C7-C8 -156°; O1-C2-C10-C11 23°; hydrogen bond O6-H···O1 1.96 Å | 7.17 |
| 4 | O1-C2-C3-C4 -24°; C3-C4-C5-O6 74°; C4-C5-O6-H16 -70°; C4-C5-C7-C8 -156°; O1-C2-C10-C11 -74°; hydrogen bond O6-H···O1 1.97 Å | 7.23 |
| 5 | O1-C2-C3-C4 -18°; C3-C4-C5-O6 71°; C4-C5-O6-H16 -71°; C4-C5-C7-C8 -84°; O1-C2-C10-C11 1°; hydrogen bond O6-H···O1 1.96 Å | 9.56 |

**O=C(/C=C/[C@@H](O)C1CC1)c1ccc(F)cc1**

| conformer | shape | ΔE (kJ/mol) |
| --- | --- | --- |
| 1 | O1-C2-C3-C4 11°; C3-C4-C5-O6 -3°; C4-C5-O6-H20 166°; C4-C5-C7-C8 157°; O1-C2-C10-C11 -166° | 0.00 |
| 2 | O1-C2-C3-C4 -1°; C3-C4-C5-O6 -1°; C4-C5-O6-H20 169°; C4-C5-C7-C8 87°; O1-C2-C10-C11 170° | 0.26 |
| 3 | O1-C2-C3-C4 14°; C3-C4-C5-O6 -1°; C4-C5-O6-H20 86°; C4-C5-C7-C8 -46°; O1-C2-C10-C11 -166° | 4.87 |
| 4 | O1-C2-C3-C4 -11°; C3-C4-C5-O6 0°; C4-C5-O6-H20 -164°; C4-C5-C7-C8 -82°; O1-C2-C10-C11 166° | 6.61 |
| 5 | O1-C2-C3-C4 -150°; C3-C4-C5-O6 127°; C4-C5-O6-H20 163°; C4-C5-C7-C8 159°; O1-C2-C10-C11 27° | 6.79 |

**O=C(/C=C\[C@@H](O)C1CC1)c1ccc(F)cc1**

| conformer | shape | ΔE (kJ/mol) |
| --- | --- | --- |
| 1 | O1-C2-C3-C4 -27°; C3-C4-C5-O6 77°; C4-C5-O6-H20 -69°; C4-C5-C7-C8 -156°; O1-C2-C10-C11 164°; hydrogen bond O6-H···O1 1.98 Å | 0.00 |
| 2 | O1-C2-C3-C4 -28°; C3-C4-C5-O6 79°; C4-C5-O6-H20 -67°; C4-C5-C7-C8 83°; O1-C2-C10-C11 164°; hydrogen bond O6-H···O1 2.02 Å | 0.61 |
| 3 | O1-C2-C3-C4 -30°; C3-C4-C5-O6 80°; C4-C5-O6-H20 -67°; C4-C5-C7-C8 83°; O1-C2-C10-C11 -12°; hydrogen bond O6-H···O1 2.05 Å | 0.68 |
| 4 | O1-C2-C3-C4 28°; C3-C4-C5-O6 134°; C4-C5-O6-H20 165°; C4-C5-C7-C8 162°; O1-C2-C10-C11 16° | 5.04 |
| 5 | O1-C2-C3-C4 -20°; C3-C4-C5-O6 -33°; C4-C5-O6-H20 64°; C4-C5-C7-C8 83°; O1-C2-C10-C11 162°; hydrogen bond O6-H···O1 1.84 Å | 6.01 |

**O=C(/C=C/[C@@H](O)C1CCC1)B(O)O**

| conformer | shape | ΔE (kJ/mol) |
| --- | --- | --- |
| 1 | O1-C2-C3-C4 -177°; C3-C4-C5-O6 130°; C4-C5-O6-H17 -59°; C4-C5-C7-C8 172°; O1-C2-B11-O12 -179°; hydrogen bond O13-H···O1 2.15 Å | 0.00 |
| 2 | O1-C2-C3-C4 -156°; C3-C4-C5-O6 124°; C4-C5-O6-H17 -66°; C4-C5-C7-C8 72°; O1-C2-B11-O12 16°; hydrogen bond O12-H···O1 2.25 Å | 18.92 |
| 3 | O1-C2-C3-C4 2°; C3-C4-C5-O6 141°; C4-C5-O6-H17 171°; C4-C5-C7-C8 176°; O1-C2-B11-O12 -178°; hydrogen bond O13-H···O1 2.21 Å | 22.54 |
| 4 | O1-C2-C3-C4 179°; C3-C4-C5-O6 123°; C4-C5-O6-H17 68°; C4-C5-C7-C8 170°; O1-C2-B11-O12 -122° | 42.12 |
| 5 | O1-C2-C3-C4 -9°; C3-C4-C5-O6 125°; C4-C5-O6-H17 72°; C4-C5-C7-C8 50°; O1-C2-B11-O12 9° | 46.01 |